Computed isomers (gas phase, 298.15 K)

**C7H12N2O2 (±0.2 kcal/mol)**

isomer,ΔH relative to the lowest isomer listed (kcal/mol)
CC(=O)C/N=C/CNC(C)=O,0.0
CC(=O)C/N=C\CNC(C)=O,4.0

**C10H15N3O (±0.6 kcal/mol)**

isomer,ΔH relative to the lowest isomer listed (kcal/mol)
CC(=O)Nc1nccc(C(C)(C)C)n1,0.0
NC[C@@H](CC(N)=O)c1ccc(N)cc1,4.2
CC(=O)NC[C@@H](N)c1ccc(N)cc1,6.3
CN(C)c1c(CN)cccc1C(N)=O,23.5
CO/C(CN)=N/Cc1ccc(N)cc1,37.4

**C12H15N (±0.6 kcal/mol)**

isomer,ΔH relative to the lowest isomer listed (kcal/mol)
C[C@@H](CC#N)CCc1ccccc1,0.0
C=C(C)/C=N/CCc1ccccc1,19.1
NCCC#CCCc1ccccc1,36.8

**C4H7BrO2S (±0.4 kcal/mol)**

isomer,ΔH relative to the lowest isomer listed (kcal/mol)
CSCC(=O)OCBr,0.0
CSCOC(=O)CBr,1.6
COCSC(=O)CBr,14.5
C[S@@](=O)CO/C=C\Br,46.2

**C10H16N2O3S (±0.3 kcal/mol)**

isomer,ΔH relative to the lowest isomer listed (kcal/mol)
C#CN(C)[C@@]1(C(N)=O)CC[C@@H](S(C)(=O)=O)C1,0.0
C#CN(C)[C@@]1(C(N)=O)CC[C@H](S(C)(=O)=O)C1,0.5

**C11H20O (±0.2 kcal/mol)**

isomer,ΔH relative to the lowest isomer listed (kcal/mol)
CC(=O)[C@@H]1CCCC[C@H]1C(C)C,0.0
CC(=O)[C@@H]1CCCC[C@@H]1C(C)C,1.6

**C14H13FO (±0.3 kcal/mol)**

isomer,ΔH relative to the lowest isomer listed (kcal/mol)
C=C/C=C(/C(=C)C)C(=O)c1ccc(F)cc1,0.0
C=C/C=C(\C(=C)C)C(=O)c1ccc(F)cc1,1.5

**C13H13F (±0.2 kcal/mol)**

isomer,ΔH relative to the lowest isomer listed (kcal/mol)
C=CCC(=C)/C=C/c1ccc(F)cc1,0.0
C=CCC(=C)/C=C\c1ccc(F)cc1,4.7